Vibrations (computed, gas phase, harmonic)

**c1cc2c[nH]cc2cn1, C7H6N2**

Vibrational wavenumbers, cm⁻¹: 202, 236, 391, 431, 555, 582, 598, 614, 652, 667, 750, 779, 780, 819, 906, 917, 940, 976, 1029, 1085, 1144, 1202, 1239, 1263, 1311, 1384, 1399, 1438, 1491, 1500, 1547, 1578, 1668, 3151, 3185, 3204, 3275, 3278, 3672
Zero-point energy: 310 kJ/mol
Entropy at 298.15 K (vibrations below 60 cm^-1 counted as 60): 328.8 J/(mol K)
Rotational constants (GHz): 4.063, 1.623, 1.160

**O=C(CCO)NCc1ccncc1, C9H12N2O2**

Vibrational wavenumbers, cm⁻¹: 16, 22, 51, 61, 151, 170, 206, 277, 282, 322, 383, 411, 446, 472, 522, 584, 591, 636, 677, 689, 758, 812, 842, 858, 894, 897, 962, 984, 1007, 1009, 1034, 1070, 1082, 1093, 1109, 1113, 1208, 1226, 1238, 1248, 1250, 1280, 1301, 1368, 1388, 1400, 1404, 1444, 1447, 1459, 1479, 1513, 1531, 1563, 1613, 1649, 1723, 3023, 3040, 3070, 3091, 3107, 3127, 3169, 3176, 3187, 3198, 3646, 3767
Zero-point energy: 543 kJ/mol
Entropy at 298.15 K (vibrations below 60 cm^-1 counted as 60): 463.5 J/(mol K)
Rotational constants (GHz): 2.094, 0.348, 0.325